Geometry, computed (isolated molecules, Å, at the energy minimum):

30
C11H14N2O3
C -0.0003 -2.5790 0.3727
C 0.4231 -2.3343 -0.9306
H 2.4390 -4.7670 -1.6516
H -0.3590 3.6979 -0.9012
H 0.9635 -4.9437 -0.6776
N 1.2817 2.4359 -1.0794
C -1.5183 1.3379 1.8735
C 0.6905 3.7754 0.9454
H -1.2132 -1.8911 1.9966
O -1.4640 1.3297 3.0648
C -2.3063 0.3835 1.0060
H 2.3377 -3.9977 -0.0533
H -2.9983 -0.1397 1.6607
H 2.2553 2.3851 -0.8101
O 1.2906 -3.1229 -1.6176
H 0.3520 -3.4371 0.9231
C -0.0538 -1.2148 -1.6151
O -0.8344 2.1999 1.0557
H 0.8228 1.6254 -0.6827
C -0.9450 -0.3543 -0.9976
C -1.3793 -0.5830 0.3103
C 1.7782 -4.2704 -0.9496
C -0.8952 -1.6994 0.9799
N 0.0051 3.0914 1.7773
H -1.3067 0.5107 -1.5390
H 1.1944 4.5113 -0.9835
H 1.3554 4.4784 1.4342
C 0.6732 3.6565 -0.5572
H 0.2847 -1.0393 -2.6260
H -2.8732 0.9549 0.2720

Structure: COc1ccc(CC(=O)O/N=C\CN)cc1